Effects of one substituent, calculated (gas phase, 298.15 K, machine-learned potential, ±0.02 eV):

Bond dissociation enthalpy:

substituent: molecule, product, bond dissociation enthalpy (eV)
- hydroxy: CCCC(O)C(=O)O, CCC[C](O)C(=O)O + [H], 3.558
- 4-cyanophenyl: CCCC(C(=O)O)c1ccc(C#N)cc1, CCC[C](C(=O)O)c1ccc(C#N)cc1 + [H], 3.720
- methyl: CCCC(C)C(=O)O, CCC[C](C)C(=O)O + [H], 3.919
- isopropyl: CCCC(C(=O)O)C(C)C, CCC[C](C(=O)O)C(C)C + [H], 3.956
- trimethylsilyl: CCCC(C(=O)O)[Si](C)(C)C, CCC[C](C(=O)O)[Si](C)(C)C + [H], 4.039
- H: CCCCC(=O)O, CCC[CH]C(=O)O + [H], 4.075

Deprotonation enthalpy:

substituent: molecule, product, deprotonation enthalpy (eV)
- formyl: CS(=O)(=O)CNS(=O)(=O)CC=O, CS(=O)(=O)CNS(=O)(=O)[CH-]C=O, 14.184
- ethynyl: C#CCS(=O)(=O)NCS(C)(=O)=O, C#C[CH-]S(=O)(=O)NCS(C)(=O)=O, 14.693
- mercapto: CS(=O)(=O)CNS(=O)(=O)CS, CS(=O)(=O)CNS(=O)(=O)[CH-]S, 14.918
- acetoxy: CC(=O)OCS(=O)(=O)NCS(C)(=O)=O, CC(=O)O[CH-]S(=O)(=O)NCS(C)(=O)=O, 15.211
- tert-butyl: CC(C)(C)CS(=O)(=O)NCS(C)(=O)=O, CC(C)(C)[CH-]S(=O)(=O)NCS(C)(=O)=O, 15.357
- cyclopropyl: CS(=O)(=O)CNS(=O)(=O)CC1CC1, CS(=O)(=O)CNS(=O)(=O)[CH-]C1CC1, 15.390
- methoxy: COCS(=O)(=O)NCS(C)(=O)=O, CO[CH-]S(=O)(=O)NCS(C)(=O)=O, 15.428
- methyl: CCS(=O)(=O)NCS(C)(=O)=O, C[CH-]S(=O)(=O)NCS(C)(=O)=O, 15.504

substituent: molecule, product, deprotonation enthalpy (eV)
- carbamoyl: CS(=O)(=O)CCCCCC(N)=O, CS(=O)(=O)[CH-]CCCCC(N)=O, 15.427
- nitro: CS(=O)(=O)CCCCC[N+](=O)[O-], CS(=O)(=O)[CH-]CCCC[N+](=O)[O-], 15.593
- benzyl: CS(=O)(=O)CCCCCCc1ccccc1, CS(=O)(=O)[CH-]CCCCCc1ccccc1, 15.770
- ethynyl: C#CCCCCCS(C)(=O)=O, C#CCCCC[CH-]S(C)(=O)=O, 15.863
- tert-butyl: CC(C)(C)CCCCCS(C)(=O)=O, CC(C)(C)CCCC[CH-]S(C)(=O)=O, 15.879
- methoxycarbonyl: COC(=O)CCCCCS(C)(=O)=O, COC(=O)CCCC[CH-]S(C)(=O)=O, 15.927
- methylthio: CSCCCCCS(C)(=O)=O, CSCCCC[CH-]S(C)(=O)=O, 15.955
- ethyl: CCCCCCCS(C)(=O)=O, CCCCCC[CH-]S(C)(=O)=O, 15.974